**Computed conformers (gas phase, atoms numbered as in the SMILES, hydrogens last, ±0.1 kcal/mol)**

**CC(=O)N[C@@H]1CC[C@H]2OCCC[C@@]12[C@@H](C)c1ccoc1**

{"conformer": "1", "shape": "C1-C2-N4-C5 -178°; C2-N4-C5-C6 -79°; C12-C13-C14-C15 75°; C13-C14-C16-C17 -109°; C7 on C8 axial; C14 on C13 axial; C5 on C13 equatorial", "relative_energy_kcal_per_mol": 0.00}
{"conformer": "2", "shape": "C1-C2-N4-C5 -177°; C2-N4-C5-C6 -137°; C12-C13-C14-C15 -48°; C13-C14-C16-C17 -66°", "relative_energy_kcal_per_mol": 1.26}
{"conformer": "3", "shape": "C1-C2-N4-C5 173°; C2-N4-C5-C6 -97°; C12-C13-C14-C15 -72°; C13-C14-C16-C17 61°; C7 on C8 axial; C14 on C13 axial; C5 on C13 axial", "relative_energy_kcal_per_mol": 1.62}
{"conformer": "4", "shape": "C1-C2-N4-C5 178°; C2-N4-C5-C6 45°; C12-C13-C14-C15 71°; C13-C14-C16-C17 70°; C7 on C8 axial; C14 on C13 axial; C5 on C13 equatorial", "relative_energy_kcal_per_mol": 2.37}
{"conformer": "5", "shape": "C1-C2-N4-C5 179°; C2-N4-C5-C6 -146°; C12-C13-C14-C15 -176°; C13-C14-C16-C17 -61°", "relative_energy_kcal_per_mol": 2.68}

**CC(=O)N[C@@H]1CC[C@@H]2OCNC[C@H]2C1**

{"conformer": "1", "shape": "C1-C2-N4-C5 -177°; C2-N4-C5-C6 -161°; N4 on C5 axial; O9 on C8 equatorial; C12 on C13 equatorial; C7 on C8 equatorial; C14 on C13 equatorial", "relative_energy_kcal_per_mol": 0.00}
{"conformer": "2", "shape": "C1-C2-N4-C5 179°; C2-N4-C5-C6 -80°; N4 on C5 axial; O9 on C8 equatorial; C12 on C13 equatorial; C7 on C8 equatorial; C14 on C13 equatorial", "relative_energy_kcal_per_mol": 0.19}
{"conformer": "3", "shape": "C1-C2-N4-C5 177°; C2-N4-C5-C6 -79°", "relative_energy_kcal_per_mol": 2.34}
{"conformer": "4", "shape": "C1-C2-N4-C5 -178°; C2-N4-C5-C6 -160°", "relative_energy_kcal_per_mol": 2.64}
{"conformer": "5", "shape": "C1-C2-N4-C5 11°; C2-N4-C5-C6 -151°; N4 on C5 axial; O9 on C8 equatorial; C12 on C13 equatorial; C7 on C8 equatorial; C14 on C13 equatorial", "relative_energy_kcal_per_mol": 3.17}

**CC(=O)N[C@@H]1CCC[C@@H](B(O)O)C1**

{"conformer": "1", "shape": "C1-C2-N4-C5 180°; C2-N4-C5-C6 -162°; C8-C9-B10-O11 136°; C9-B10-O11-H26 -9°; C9-B10-O12-H27 -178°; N4 on C5 equatorial; B10 on C9 axial; hydrogen bond O11-H···O3 2.03 Å", "relative_energy_kcal_per_mol": 0.00}
{"conformer": "2", "shape": "C1-C2-N4-C5 -177°; C2-N4-C5-C6 -157°; C8-C9-B10-O11 180°; C9-B10-O11-H26 -180°; C9-B10-O12-H27 0°; N4 on C5 axial; B10 on C9 equatorial", "relative_energy_kcal_per_mol": 5.23}
{"conformer": "3", "shape": "C1-C2-N4-C5 -180°; C2-N4-C5-C6 -82°; C8-C9-B10-O11 152°; C9-B10-O11-H26 178°; C9-B10-O12-H27 -178°; N4 on C5 equatorial; B10 on C9 axial", "relative_energy_kcal_per_mol": 7.02}
{"conformer": "4", "shape": "C1-C2-N4-C5 -176°; C2-N4-C5-C6 -148°; C8-C9-B10-O11 -13°; C9-B10-O11-H26 -177°; C9-B10-O12-H27 -179°; N4 on C5 equatorial; B10 on C9 axial", "relative_energy_kcal_per_mol": 7.31}

**CC(=O)N[C@@H]1CCC[C@H](B(O)O)C1**

{"conformer": "1", "shape": "C1-C2-N4-C5 -179°; C2-N4-C5-C6 -162°; C8-C9-B10-O11 3°; C9-B10-O11-H26 0°; C9-B10-O12-H27 1°; N4 on C5 equatorial; B10 on C9 equatorial", "relative_energy_kcal_per_mol": 0.00}
{"conformer": "2", "shape": "C1-C2-N4-C5 178°; C2-N4-C5-C6 -81°; C8-C9-B10-O11 -3°; C9-B10-O11-H26 1°; C9-B10-O12-H27 -1°; N4 on C5 equatorial; B10 on C9 equatorial", "relative_energy_kcal_per_mol": 0.69}
{"conformer": "3", "shape": "C1-C2-N4-C5 10°; C2-N4-C5-C6 -150°; C8-C9-B10-O11 -123°; C9-B10-O11-H26 0°; C9-B10-O12-H27 -180°; N4 on C5 equatorial; B10 on C9 equatorial", "relative_energy_kcal_per_mol": 0.79}
{"conformer": "4", "shape": "C1-C2-N4-C5 -177°; C2-N4-C5-C6 -152°; C8-C9-B10-O11 54°; C9-B10-O11-H26 180°; C9-B10-O12-H27 -180°; N4 on C5 equatorial; B10 on C9 equatorial", "relative_energy_kcal_per_mol": 1.48}

**CC(=O)N[C@@H]1CCC[C@H](C(C)C)c2ccncc21**

{"conformer": "1", "shape": "C1-C2-N4-C5 -171°; C2-N4-C5-C6 -76°; C8-C9-C10-C11 57°", "relative_energy_kcal_per_mol": 0.00}
{"conformer": "2", "shape": "C1-C2-N4-C5 -177°; C2-N4-C5-C6 -153°; C8-C9-C10-C11 53°", "relative_energy_kcal_per_mol": 0.93}
{"conformer": "3", "shape": "C1-C2-N4-C5 174°; C2-N4-C5-C6 -95°; C8-C9-C10-C11 79°", "relative_energy_kcal_per_mol": 1.95}
{"conformer": "4", "shape": "C1-C2-N4-C5 172°; C2-N4-C5-C6 -90°; C8-C9-C10-C11 175°", "relative_energy_kcal_per_mol": 2.08}
{"conformer": "5", "shape": "C1-C2-N4-C5 4°; C2-N4-C5-C6 -174°; C8-C9-C10-C11 56°", "relative_energy_kcal_per_mol": 3.09}

**CC(=O)N[C@@H]1CCC[C@@H]([C@@H](CO)O[C@@H](NO)[C@@H]2CCCCCN2)C1**

{"conformer": "1", "shape": "C1-C2-N4-C5 -176°; C2-N4-C5-C6 -78°; C8-C9-C10-C11 178°; C9-C10-C11-O12 57°; C10-C11-O12-H40 69°; N4 on C5 axial; C10 on C9 equatorial; hydrogen bond O12-H···O16 2.12 Å", "relative_energy_kcal_per_mol": 0.00}
{"conformer": "2", "shape": "C1-C2-N4-C5 -179°; C2-N4-C5-C6 -80°; C8-C9-C10-C11 -61°; C9-C10-C11-O12 -161°; C10-C11-O12-H40 -47°; N4 on C5 axial; C10 on C9 equatorial; hydrogen bond O12-H···O16 1.87 Å; hydrogen bond O16-H···N23 1.80 Å", "relative_energy_kcal_per_mol": 1.05}
{"conformer": "3", "shape": "C1-C2-N4-C5 -178°; C2-N4-C5-C6 -161°; C8-C9-C10-C11 -168°; C9-C10-C11-O12 77°; C10-C11-O12-H40 26°; N4 on C5 axial; C10 on C9 equatorial; hydrogen bond O12-H···O13 2.04 Å; hydrogen bond O16-H···O12 2.25 Å", "relative_energy_kcal_per_mol": 1.50}
{"conformer": "4", "shape": "C1-C2-N4-C5 -179°; C2-N4-C5-C6 -74°; C8-C9-C10-C11 90°; C9-C10-C11-O12 -59°; C10-C11-O12-H40 -177°; N4 on C5 axial; C10 on C9 equatorial; hydrogen bond N15-H···N23 2.28 Å", "relative_energy_kcal_per_mol": 3.73}